# Calculated reaction enthalpies from bond strengths (gas phase, 298.15 K, bond dissociation enthalpies in kJ/mol, machine-learned potential, ±3 kJ/mol)

CN(C)CNC(=O)c1cccc(C=O)c1 + CCl (chloromethane) -> C (methane) + CN(C)CNC(=O)c1cc(Cl)cc(C=O)c1
Broken: H-C in CN(C)CNC(=O)c1cccc(C=O)c1 473.1, C-Cl in CCl (chloromethane) 349.7
Formed: H-C in C (methane) 438.0, C-Cl in CN(C)CNC(=O)c1cc(Cl)cc(C=O)c1 399.7
ΔH = 822.8 - 837.7 = -14.9 kJ/mol